Deprotonation enthalpies of CC(CF)=NO (computed, isolated molecules, 298.15 K, from a machine-learned potential, ±0.018 eV)

ion formed: atom; deprotonation enthalpy (eV)
- CC(CF)=N[O-]: O; 15.452